Conformers (calculated, isolated molecules, atoms numbered as in the SMILES, hydrogens last, ±0.1 kcal/mol)

C#Cc1cc(C=O)nc(C(=O)O)n1:

| conformer | shape | relative energy (kcal/mol) |
| --- | --- | --- |
| 1 | C4-C5-C6-O7 0°; N8-C9-C10-O11 0°; C9-C10-O12-H17 0°; hydrogen bond O12-H···N13 1.99 Å | 0.00 |
| 2 | C4-C5-C6-O7 0°; N8-C9-C10-O11 180°; C9-C10-O12-H17 0°; hydrogen bond O12-H···N8 2.00 Å | 1.06 |
| 3 | C4-C5-C6-O7 0°; N8-C9-C10-O11 0°; C9-C10-O12-H17 -180° | 2.23 |
| 4 | C4-C5-C6-O7 0°; N8-C9-C10-O11 -180°; C9-C10-O12-H17 -180° | 2.41 |
| 5 | C4-C5-C6-O7 180°; N8-C9-C10-O11 180°; C9-C10-O12-H17 0°; hydrogen bond O12-H···N8 1.99 Å | 3.91 |

Cc1ccc(C[C@H](N)c2ccccc2)cc1:

| conformer | shape | relative energy (kcal/mol) |
| --- | --- | --- |
| 1 | C4-C5-C6-C7 98°; C5-C6-C7-N8 -62°; C6-C7-N8-H25 60°; C6-C7-C9-C10 -98° | 0.00 |
| 2 | C4-C5-C6-C7 -91°; C5-C6-C7-N8 -176°; C6-C7-N8-H25 62°; C6-C7-C9-C10 -99° | 0.34 |
| 3 | C4-C5-C6-C7 88°; C5-C6-C7-N8 64°; C6-C7-N8-H25 -58°; C6-C7-C9-C10 -81° | 0.61 |
| 4 | C4-C5-C6-C7 -90°; C5-C6-C7-N8 64°; C6-C7-N8-H25 -58°; C6-C7-C9-C10 -81° | 0.63 |
| 5 | C4-C5-C6-C7 -94°; C5-C6-C7-N8 -173°; C6-C7-N8-H25 -175°; C6-C7-C9-C10 -100° | 1.17 |

C#Cc1cnc(SCc2c(C)ncnc2O[C@H](O)Br)c(Cl)n1:

| conformer | shape | relative energy (kcal/mol) |
| --- | --- | --- |
| 1 | N5-C6-S7-C8 0°; C6-S7-C8-C9 -178°; S7-C8-C9-C10 88°; N14-C15-O16-C17 -18°; C15-O16-C17-O18 57°; hydrogen bond O18-H···N14 1.92 Å | 0.00 |
| 2 | N5-C6-S7-C8 0°; C6-S7-C8-C9 -174°; S7-C8-C9-C10 90°; N14-C15-O16-C17 -20°; C15-O16-C17-O18 58°; hydrogen bond O18-H···N14 1.91 Å | 0.01 |
| 3 | N5-C6-S7-C8 -1°; C6-S7-C8-C9 -75°; S7-C8-C9-C10 -59°; N14-C15-O16-C17 17°; C15-O16-C17-O18 -77°; hydrogen bond O18-H···N14 2.15 Å | 2.96 |
| 4 | N5-C6-S7-C8 -2°; C6-S7-C8-C9 -179°; S7-C8-C9-C10 -88°; N14-C15-O16-C17 9°; C15-O16-C17-O18 -70°; hydrogen bond O18-H···N14 2.11 Å | 3.14 |
| 5 | N5-C6-S7-C8 -1°; C6-S7-C8-C9 -177°; S7-C8-C9-C10 86°; N14-C15-O16-C17 8°; C15-O16-C17-O18 -71°; hydrogen bond O18-H···N14 2.13 Å | 3.37 |

CC(=O)NC(=O)C(=O)c1ccncc1:

| conformer | shape | relative energy (kcal/mol) |
| --- | --- | --- |
| 1 | C1-C2-N4-C5 2°; C2-N4-C5-O6 1°; N4-C5-C7-O8 -10°; C5-C7-C9-C10 -20° | 0.00 |
| 2 | C1-C2-N4-C5 -175°; C2-N4-C5-O6 -167°; N4-C5-C7-O8 75°; C5-C7-C9-C10 176° | 3.37 |
| 3 | C1-C2-N4-C5 177°; C2-N4-C5-O6 167°; N4-C5-C7-O8 -76°; C5-C7-C9-C10 1° | 3.74 |
| 4 | C1-C2-N4-C5 179°; C2-N4-C5-O6 -2°; N4-C5-C7-O8 9°; C5-C7-C9-C10 21° | 3.99 |

OCNc1sncc1/C=N\O:

| conformer | shape | relative energy (kcal/mol) |
| --- | --- | --- |
| 1 | H12-O1-C2-N3 67°; O1-C2-N3-C4 -74°; C2-N3-C4-S5 -15°; C7-C8-C9-N10 151°; C9-N10-O11-H18 -176°; hydrogen bond N3-H···O11 1.91 Å | 0.00 |
| 2 | H12-O1-C2-N3 -54°; O1-C2-N3-C4 -72°; C2-N3-C4-S5 19°; C7-C8-C9-N10 -151°; C9-N10-O11-H18 177°; hydrogen bond N3-H···O11 1.89 Å | 0.75 |
| 3 | H12-O1-C2-N3 -60°; O1-C2-N3-C4 165°; C2-N3-C4-S5 -14°; C7-C8-C9-N10 151°; C9-N10-O11-H18 -178°; hydrogen bond N3-H···O11 1.90 Å | 1.43 |
| 4 | H12-O1-C2-N3 70°; O1-C2-N3-C4 -72°; C2-N3-C4-S5 -16°; C7-C8-C9-N10 13°; C9-N10-O11-H18 179° | 1.84 |

[N-]=[N+]=N[C@H]1CCC[C@H](C=O)C1:

| conformer | shape | relative energy (kcal/mol) |
| --- | --- | --- |
| 1 | N2-N3-C4-C5 175°; C7-C8-C9-O10 -122°; N3 on C4 axial; C9 on C8 equatorial | 0.00 |
| 2 | N2-N3-C4-C5 60°; C7-C8-C9-O10 -1°; N3 on C4 axial; C9 on C8 equatorial | 0.12 |
| 3 | N2-N3-C4-C5 170°; C7-C8-C9-O10 -129°; N3 on C4 equatorial; C9 on C8 axial | 0.32 |
| 4 | N2-N3-C4-C5 -60°; C7-C8-C9-O10 7°; N3 on C4 equatorial; C9 on C8 axial | 0.78 |
| 5 | N2-N3-C4-C5 -76°; C7-C8-C9-O10 -121°; N3 on C4 axial; C9 on C8 equatorial | 2.61 |